One bond to hydrogen stretched or pressed: calculated positions (Å) and forces (eV/Å, ±0.009); atoms in the order of the SMILES, hydrogens last

molecule,bond,relaxed length (Å),length (Å),"force on H, away from its neighbour (eV/Å)",energy above the relaxed shape (eV)
O=C/C=C/B(O)O,C3–H9,1.083,1.300,-4.183,0.553
C=CCCC(=S)OCC#CC,C11–H21,1.088,1.001,3.735,0.149

O=C/C=C/B(O)O

Positions:
O1 0.439 3.163 1.537
C2 0.337 1.957 1.561
C3 0.131 1.123 0.366
C4 0.033 -0.211 0.465
B5 -0.181 -1.146 -0.765
O6 -0.329 -0.566 -1.991
O7 -0.208 -2.490 -0.530
H8 0.395 1.399 2.514
H9 0.053 1.737 -0.777
H10 0.112 -0.652 1.455
H11 -0.456 -1.169 -2.723
H12 -0.341 -3.043 -1.301

Forces:
O1 -0.002 -0.062 0.053
C2 0.005 0.252 -0.177
C3 -0.230 1.703 -3.302
C4 -0.015 0.073 -0.211
B5 -0.010 -0.007 -0.038
O6 0.004 -0.025 0.005
O7 -0.009 -0.010 -0.026
H8 -0.005 -0.025 -0.037
H9 0.247 -1.961 3.687
H10 0.004 0.040 0.004
H11 0.004 -0.002 0.011
H12 0.006 0.023 0.030

C=CCCC(=S)OCC#CC

Positions:
C1 0.617 -2.824 -0.421
C2 1.423 -2.018 0.268
C3 2.625 -1.346 -0.314
C4 2.492 0.187 -0.322
C5 1.288 0.600 -1.119
S6 1.228 0.603 -2.749
O7 0.277 0.895 -0.306
C8 -0.992 1.196 -0.911
C9 -1.954 1.423 0.155
C10 -2.779 1.609 1.014
C11 -3.773 1.827 2.059
H12 0.809 -3.049 -1.462
H13 -0.251 -3.278 0.036
H14 1.197 -1.800 1.307
H15 2.784 -1.690 -1.336
H16 3.515 -1.598 0.267
H17 3.380 0.625 -0.772
H18 2.383 0.560 0.697
H19 -1.282 0.358 -1.545
H20 -0.879 2.073 -1.548
H21 -3.806 2.791 2.326
H22 -4.762 1.535 1.711
H23 -3.536 1.235 2.940

Forces:
C1 -0.011 -0.011 -0.008
C2 0.002 0.001 0.016
C3 0.019 0.013 0.007
C4 -0.010 -0.014 0.008
C5 -0.004 -0.008 0.028
S6 -0.002 0.006 -0.020
O7 0.005 -0.005 -0.004
C8 0.003 0.003 -0.012
C9 -0.045 0.009 0.040
C10 0.062 -0.070 -0.077
C11 0.075 -3.384 -0.929
H12 0.000 0.001 0.002
H13 0.003 0.002 0.002
H14 0.001 -0.002 -0.009
H15 0.001 0.007 -0.002
H16 -0.010 -0.001 -0.008
H17 0.009 0.005 -0.003
H18 0.001 0.002 -0.004
H19 0.004 0.003 0.006
H20 0.001 -0.003 -0.003
H21 -0.109 3.600 0.990
H22 0.006 -0.074 -0.012
H23 0.001 -0.078 -0.008